Conformers (computed, isolated molecules, atoms numbered as in the SMILES, hydrogens last, ±0.4 kJ/mol)

**CN(Cc1ccccc1)C(=O)CC(=O)O**

{"conformer": "1", "shape": "C1-N2-C3-C4 -75°; N2-C3-C4-C5 -66°; C1-N2-C10-O11 175°; N2-C10-C12-C13 -166°; C10-C12-C13-O14 169°; hydrogen bond O15-H···O11 1.64 Å", "energy_above_the_lowest_kj_per_mol": 0.0}
{"conformer": "2", "shape": "C1-N2-C3-C4 72°; N2-C3-C4-C5 73°; C1-N2-C10-O11 -172°; N2-C10-C12-C13 175°; C10-C12-C13-O14 -177°; hydrogen bond O15-H···O11 1.64 Å", "energy_above_the_lowest_kj_per_mol": 0.2}
{"conformer": "3", "shape": "C1-N2-C3-C4 -68°; N2-C3-C4-C5 -68°; C1-N2-C10-O11 172°; N2-C10-C12-C13 178°; C10-C12-C13-O14 -176°; hydrogen bond O15-H···O11 1.64 Å", "energy_above_the_lowest_kj_per_mol": 0.4}
{"conformer": "4", "shape": "C1-N2-C3-C4 -81°; N2-C3-C4-C5 -17°; C1-N2-C10-O11 -4°; N2-C10-C12-C13 -170°; C10-C12-C13-O14 171°; hydrogen bond O15-H···O11 1.64 Å", "energy_above_the_lowest_kj_per_mol": 1.4}

**CN(Cc1ccccc1)C(=O)CC(C)(C)C**

{"conformer": "1", "shape": "C1-N2-C3-C4 74°; N2-C3-C4-C5 -106°; C1-N2-C10-O11 -172°; N2-C10-C12-C13 -101°; C10-C12-C13-C14 60°", "energy_above_the_lowest_kj_per_mol": 0.0}
{"conformer": "2", "shape": "C1-N2-C3-C4 -69°; N2-C3-C4-C5 -73°; C1-N2-C10-O11 169°; N2-C10-C12-C13 179°; C10-C12-C13-C14 -179°", "energy_above_the_lowest_kj_per_mol": 2.1}
{"conformer": "3", "shape": "C1-N2-C3-C4 -80°; N2-C3-C4-C5 -15°; C1-N2-C10-O11 -5°; N2-C10-C12-C13 -176°; C10-C12-C13-C14 60°", "energy_above_the_lowest_kj_per_mol": 2.5}
{"conformer": "4", "shape": "C1-N2-C3-C4 -73°; N2-C3-C4-C5 122°; C1-N2-C10-O11 175°; N2-C10-C12-C13 -173°; C10-C12-C13-C14 60°", "energy_above_the_lowest_kj_per_mol": 2.6}
{"conformer": "5", "shape": "C1-N2-C3-C4 -68°; N2-C3-C4-C5 -73°; C1-N2-C10-O11 169°; N2-C10-C12-C13 -99°; C10-C12-C13-C14 -60°", "energy_above_the_lowest_kj_per_mol": 3.6}

**CN(Cc1ccccc1)C(=O)CC(F)(F)F**

{"conformer": "1", "shape": "C1-N2-C3-C4 -71°; N2-C3-C4-C5 -69°; C1-N2-C10-O11 170°; N2-C10-C12-C13 91°; C10-C12-C13-F14 -63°", "energy_above_the_lowest_kj_per_mol": 0.0}
{"conformer": "2", "shape": "C1-N2-C3-C4 -76°; N2-C3-C4-C5 -72°; C1-N2-C10-O11 173°; N2-C10-C12-C13 -82°; C10-C12-C13-F14 -55°", "energy_above_the_lowest_kj_per_mol": 0.8}
{"conformer": "3", "shape": "C1-N2-C3-C4 70°; N2-C3-C4-C5 -124°; C1-N2-C10-O11 -177°; N2-C10-C12-C13 -98°; C10-C12-C13-F14 179°", "energy_above_the_lowest_kj_per_mol": 1.5}
{"conformer": "4", "shape": "C1-N2-C3-C4 69°; N2-C3-C4-C5 -104°; C1-N2-C10-O11 -168°; N2-C10-C12-C13 -179°; C10-C12-C13-F14 -62°", "energy_above_the_lowest_kj_per_mol": 3.5}
{"conformer": "5", "shape": "C1-N2-C3-C4 -73°; N2-C3-C4-C5 109°; C1-N2-C10-O11 173°; N2-C10-C12-C13 -174°; C10-C12-C13-F14 -63°", "energy_above_the_lowest_kj_per_mol": 3.7}

**CN(Cc1ccccc1)C(=O)CC1CC1**

{"conformer": "1", "shape": "C1-N2-C3-C4 -70°; N2-C3-C4-C5 -66°; C1-N2-C10-O11 171°; N2-C10-C12-C13 80°; C10-C12-C13-C14 73°", "energy_above_the_lowest_kj_per_mol": 0.0}
{"conformer": "2", "shape": "C1-N2-C3-C4 -69°; N2-C3-C4-C5 -68°; C1-N2-C10-O11 170°; N2-C10-C12-C13 176°; C10-C12-C13-C14 -159°", "energy_above_the_lowest_kj_per_mol": 1.8}
{"conformer": "3", "shape": "C1-N2-C3-C4 -68°; N2-C3-C4-C5 -73°; C1-N2-C10-O11 169°; N2-C10-C12-C13 177°; C10-C12-C13-C14 -89°", "energy_above_the_lowest_kj_per_mol": 1.9}
{"conformer": "4", "shape": "C1-N2-C3-C4 69°; N2-C3-C4-C5 73°; C1-N2-C10-O11 -167°; N2-C10-C12-C13 173°; C10-C12-C13-C14 -158°", "energy_above_the_lowest_kj_per_mol": 2.0}
{"conformer": "5", "shape": "C1-N2-C3-C4 -73°; N2-C3-C4-C5 -62°; C1-N2-C10-O11 173°; N2-C10-C12-C13 -74°; C10-C12-C13-C14 -141°", "energy_above_the_lowest_kj_per_mol": 2.1}

**CN(Cc1ccccc1)C(=O)CCC#N**

{"conformer": "1", "shape": "C1-N2-C3-C4 -74°; N2-C3-C4-C5 -75°; C1-N2-C10-O11 171°; N2-C10-C12-C13 -176°; C10-C12-C13-C14 -179°", "energy_above_the_lowest_kj_per_mol": 0.0}
{"conformer": "2", "shape": "C1-N2-C3-C4 71°; N2-C3-C4-C5 -101°; C1-N2-C10-O11 -169°; N2-C10-C12-C13 178°; C10-C12-C13-C14 179°", "energy_above_the_lowest_kj_per_mol": 0.0}
{"conformer": "3", "shape": "C1-N2-C3-C4 -73°; N2-C3-C4-C5 112°; C1-N2-C10-O11 173°; N2-C10-C12-C13 -175°; C10-C12-C13-C14 -180°", "energy_above_the_lowest_kj_per_mol": 0.1}
{"conformer": "4", "shape": "C1-N2-C3-C4 -78°; N2-C3-C4-C5 -18°; C1-N2-C10-O11 -5°; N2-C10-C12-C13 -177°; C10-C12-C13-C14 179°", "energy_above_the_lowest_kj_per_mol": 1.3}
{"conformer": "5", "shape": "C1-N2-C3-C4 -77°; N2-C3-C4-C5 160°; C1-N2-C10-O11 -4°; N2-C10-C12-C13 -176°; C10-C12-C13-C14 -178°", "energy_above_the_lowest_kj_per_mol": 1.3}

**CN(Cc1ccccc1)C(=O)CCCl**

{"conformer": "1", "shape": "C1-N2-C3-C4 -73°; N2-C3-C4-C5 105°; C1-N2-C10-O11 171°; N2-C10-C12-C13 -177°; C10-C12-C13-Cl14 -180°", "energy_above_the_lowest_kj_per_mol": 0.0}
{"conformer": "2", "shape": "C1-N2-C3-C4 -73°; N2-C3-C4-C5 116°; C1-N2-C10-O11 173°; N2-C10-C12-C13 -177°; C10-C12-C13-Cl14 180°", "energy_above_the_lowest_kj_per_mol": 0.2}
{"conformer": "3", "shape": "C1-N2-C3-C4 -77°; N2-C3-C4-C5 161°; C1-N2-C10-O11 -4°; N2-C10-C12-C13 -177°; C10-C12-C13-Cl14 -180°", "energy_above_the_lowest_kj_per_mol": 1.4}
{"conformer": "4", "shape": "C1-N2-C3-C4 -65°; N2-C3-C4-C5 -46°; C1-N2-C10-O11 172°; N2-C10-C12-C13 124°; C10-C12-C13-Cl14 -69°", "energy_above_the_lowest_kj_per_mol": 1.9}
{"conformer": "5", "shape": "C1-N2-C3-C4 -77°; N2-C3-C4-C5 148°; C1-N2-C10-O11 -5°; N2-C10-C12-C13 -154°; C10-C12-C13-Cl14 73°", "energy_above_the_lowest_kj_per_mol": 2.9}